Conformers, calculated (gas phase, atoms numbered as in the SMILES, hydrogens last, ±0.4 kJ/mol)

C#CC/C=C/C(=C)OC(C)=O:

| conformer | shape | energy above the lowest (kJ/mol) |
| --- | --- | --- |
| 1 | C2-C3-C4-C5 1°; C4-C5-C6-C7 -180°; C5-C6-O8-C9 -141°; C6-O8-C9-C10 179° | 0.00 |
| 2 | C2-C3-C4-C5 124°; C4-C5-C6-C7 -179°; C5-C6-O8-C9 -125°; C6-O8-C9-C10 179° | 2.97 |
| 3 | C2-C3-C4-C5 124°; C4-C5-C6-C7 180°; C5-C6-O8-C9 139°; C6-O8-C9-C10 -178° | 3.14 |
| 4 | C2-C3-C4-C5 -125°; C4-C5-C6-C7 -35°; C5-C6-O8-C9 -66°; C6-O8-C9-C10 176° | 10.00 |
| 5 | C2-C3-C4-C5 -1°; C4-C5-C6-C7 35°; C5-C6-O8-C9 -152°; C6-O8-C9-C10 179° | 11.45 |

C#CC/C=C\C(=C)OC(C)=O:

| conformer | shape | energy above the lowest (kJ/mol) |
| --- | --- | --- |
| 1 | C2-C3-C4-C5 102°; C4-C5-C6-C7 -51°; C5-C6-O8-C9 -76°; C6-O8-C9-C10 175° | 0.00 |
| 2 | C2-C3-C4-C5 155°; C4-C5-C6-C7 -170°; C5-C6-O8-C9 78°; C6-O8-C9-C10 -178° | 1.66 |
| 3 | C2-C3-C4-C5 -100°; C4-C5-C6-C7 44°; C5-C6-O8-C9 -71°; C6-O8-C9-C10 178° | 3.24 |
| 4 | C2-C3-C4-C5 94°; C4-C5-C6-C7 165°; C5-C6-O8-C9 134°; C6-O8-C9-C10 179° | 7.01 |
| 5 | C2-C3-C4-C5 108°; C4-C5-C6-C7 172°; C5-C6-O8-C9 146°; C6-O8-C9-C10 180° | 7.76 |

C1CC[C@]2(O[C@H]3CCN[C@H]4NCC[C@]45NCC[C@H]35)CCN[C@H]2C1:

| conformer | shape | energy above the lowest (kJ/mol) |
| --- | --- | --- |
| 1 | C3-C4-O5-C6 -107°; C4-O5-C6-C7 66°; O5 on C4 axial; C19 on C4 equatorial; N21 on C22 equatorial | 0.00 |
| 2 | C3-C4-O5-C6 -110°; C4-O5-C6-C7 71°; O5 on C4 axial; C19 on C4 equatorial; N21 on C22 equatorial | 1.89 |
| 3 | C3-C4-O5-C6 -115°; C4-O5-C6-C7 75°; O5 on C4 axial; C19 on C4 equatorial; N21 on C22 equatorial | 6.28 |
| 4 | C3-C4-O5-C6 -120°; C4-O5-C6-C7 77°; O5 on C4 axial; C19 on C4 equatorial; N21 on C22 equatorial | 12.24 |
| 5 | C3-C4-O5-C6 -158°; C4-O5-C6-C7 125°; O5 on C4 axial; C19 on C4 equatorial; N21 on C22 equatorial; hydrogen bond N9-H···O5 2.27 Å | 15.74 |

C1CC[C@]2(O[C@H]3CCN[C@@H]4NCC[C@]45NCC[C@@H]35)CCN[C@H]2C1:

| conformer | shape | energy above the lowest (kJ/mol) |
| --- | --- | --- |
| 1 | C3-C4-O5-C6 -68°; C4-O5-C6-C7 112°; O5 on C4 axial; C19 on C4 equatorial; N21 on C22 equatorial | 0.00 |
| 2 | C3-C4-O5-C6 -95°; C4-O5-C6-C7 71°; O5 on C4 axial; C19 on C4 equatorial; N21 on C22 equatorial | 8.44 |
| 3 | C3-C4-O5-C6 -93°; C4-O5-C6-C7 72°; O5 on C4 axial; C19 on C4 equatorial; N21 on C22 equatorial | 10.45 |
| 4 | C3-C4-O5-C6 -68°; C4-O5-C6-C7 112°; O5 on C4 axial; C19 on C4 equatorial; N21 on C22 equatorial | 16.66 |
| 5 | C3-C4-O5-C6 176°; C4-O5-C6-C7 85°; O5 on C4 axial; C19 on C4 equatorial; N21 on C22 equatorial | 20.99 |